Computed bond strengths (isolated molecules, 298.15 K, some bonds left out, ±2 kJ/mol)

CC(C=O)O[N+](=O)[O-]

bond,radicals formed,bond dissociation enthalpy (kJ/mol)
N-O,CC([O])C=O + O=[N+][O-],167.0
C-O,C[CH]C=O + [O][N+](=O)[O-],298.2
C-H,CC([C]=O)O[N+](=O)[O-] + [H] (hydrogen atom),376.2
C-H,[CH2]C(C=O)O[N+](=O)[O-] + [H] (hydrogen atom),431.7

CC(=O)CC(=O)C=Cc1ccc([N+](=O)[O-])cc1

bond,radicals formed,bond dissociation enthalpy (kJ/mol)
C-C,[CH2]C(C)=O + O=[C]C=Cc1ccc([N+](=O)[O-])cc1,298.2
C-C,C[C]=O (acetyl radical) + [CH2]C(=O)C=Cc1ccc([N+](=O)[O-])cc1,322.9
C-C,[CH3] (methyl radical) + O=[C]CC(=O)C=Cc1ccc([N+](=O)[O-])cc1,361.7
C-H,CC(=O)[CH]C(=O)C=Cc1ccc([N+](=O)[O-])cc1 + [H] (hydrogen atom),390.1
C-H,[CH2]C(=O)CC(=O)C=Cc1ccc([N+](=O)[O-])cc1 + [H] (hydrogen atom),401.8
C-C,CC(=O)C[C]=O + [CH]=Cc1ccc([N+](=O)[O-])cc1,408.7
C-H,CC(=O)CC(=O)C=[C]c1ccc([N+](=O)[O-])cc1 + [H] (hydrogen atom),427.4
C-H,CC(=O)CC(=O)[C]=Cc1ccc([N+](=O)[O-])cc1 + [H] (hydrogen atom),466.4
C-H,CC(=O)CC(=O)C=Cc1[c]cc([N+](=O)[O-])cc1 + [H] (hydrogen atom),473.0
C-H,CC(=O)CC(=O)C=Cc1c[c]c([N+](=O)[O-])cc1 + [H] (hydrogen atom),483.8
C-C,[CH]=CC(=O)CC(C)=O + O=[N+]([O-])c1cc[c]cc1,492.8

OCC=CC(F)F

bond,radicals formed,bond dissociation enthalpy (kJ/mol)
C-O,[OH] (hydroxyl radical) + [CH2]C=CC(F)F,332.4
C-H,O[CH]C=CC(F)F + [H] (hydrogen atom),334.6
C-H,OCC=C[C](F)F + [H] (hydrogen atom),381.1
C-C,[CH2]O + [CH]=CC(F)F,412.3
C-C,[CH]=CCO + F[CH]F,440.6
C-F,OCC=C[CH]F + [F] (fluorine atom),441.8
O-H,[O]CC=CC(F)F + [H] (hydrogen atom),442.0
C-H,OC[C]=CC(F)F + [H] (hydrogen atom),459.9
C-H,OCC=[C]C(F)F + [H] (hydrogen atom),471.4

COC(=O)c1cccc(Br)n1

bond,radicals formed,bond dissociation enthalpy (kJ/mol)
C-Br,COC(=O)c1ccc[c]n1 + [Br] (bromine atom),323.6
C-O,[CH3] (methyl radical) + [O]C(=O)c1cccc(Br)n1,369.8
C-H,[CH2]OC(=O)c1cccc(Br)n1 + [H] (hydrogen atom),415.3
C-C,CO[C]=O + Brc1ccc[c]n1,422.1
C-O,C[O] (methoxy radical) + O=[C]c1cccc(Br)n1,423.1
C-H,COC(=O)c1c[c]cc(Br)n1 + [H] (hydrogen atom),471.8
C-H,COC(=O)c1cc[c]c(Br)n1 + [H] (hydrogen atom),479.4
C-H,COC(=O)c1[c]ccc(Br)n1 + [H] (hydrogen atom),484.4